Calculated proton affinities (isolated molecules, 298.15 K, from a machine-learned potential, ±0.02 eV)

CC(C)(C)C=CC(=O)C[N+](=O)[O-]

ion formed	atom	proton affinity (eV)
CC(C)(C)C=CC(=[OH+])C[N+](=O)[O-]	O	8.770

CC(C)(C)CC(=O)C=CC1CO1

ion formed	atom	proton affinity (eV)
CC(C)(C)CC(=[OH+])C=CC1CO1	O	9.060